**Geometry (computed, isolated molecules, Å, at the energy minimum)**

34
C11H16N4O2S
O -3.0464 -2.9037 -0.3011
C -0.3443 0.4209 2.1332
H -0.6036 -2.2827 2.7242
N 4.3779 3.4762 -1.0498
C 2.6991 1.9673 -1.4406
C -2.2026 -1.8604 -0.2723
O -2.4027 -0.8269 -0.8561
H 1.1175 2.2503 0.7812
H -3.9770 -2.4657 -2.1052
H 2.6082 1.1954 -3.4781
C 3.1231 1.8547 -2.7876
N 4.1442 2.5412 -3.2288
H 2.1618 0.8549 0.9993
H 5.5732 3.9325 -2.6365
H -0.7367 0.7290 0.0404
C -4.2349 -2.6870 -1.0733
H -4.8042 -1.8579 -0.6619
H 0.4775 0.0585 2.7566
H -2.3141 -2.4421 2.3341
C 1.3091 1.2367 0.4280
C 0.0805 0.3822 0.6742
S 0.4846 -1.3176 0.1521
H -0.8041 -3.2301 0.5309
H -0.5292 1.4628 2.4074
H -4.7969 -3.6107 -1.0059
N 3.3373 2.7641 -0.5901
N 1.6109 1.2850 -0.9907
C 4.7297 3.3433 -2.3108
C -1.6000 -0.4042 2.3965
C -1.4045 -1.8865 2.0981
H -2.4213 -0.0092 1.7927
C -1.0303 -2.1699 0.6369
H -1.8943 -0.2938 3.4406
H 1.3125 0.4935 -1.5378

Structure: COC(=O)[C@@H]1CCC[C@@H](CNc2cncnn2)S1

34
C11H16N4O2S
H -1.4531 -3.2533 -1.3620
O 0.2627 -0.5360 -3.4870
C -0.6172 -1.2939 -1.4358
N 3.5415 2.9764 1.9640
C -0.6779 -0.0829 1.0344
C -1.5992 -2.2973 -0.8554
N 0.0247 2.2532 1.5959
H 0.0459 -1.2861 -5.4112
H -0.4155 -2.8439 0.8562
C -0.7904 -1.1501 -2.9326
H 2.0602 3.8041 0.8010
C 1.3256 2.1376 1.9997
H -0.7105 0.2893 -5.1239
H -1.5255 -1.3777 2.4979
H 0.3480 -0.4190 1.2043
H 0.4150 -1.5950 -1.2426
N 2.9018 1.1248 3.3190
H 4.7779 1.9197 3.2612
C 0.1521 -0.3328 -4.9008
C -0.9189 1.1818 1.8535
H -1.9196 1.5650 1.6527
N 1.6401 1.1820 2.8660
C -1.4235 -2.4729 0.6479
H -2.6118 -1.9658 -1.0869
O -1.7470 -1.5348 -3.5530
H -2.6712 -0.8285 1.2734
C -1.6486 -1.1832 1.4290
C 3.7754 2.0006 2.8694
S -0.8396 0.3661 -0.7190
H -0.8549 0.9228 2.9090
H -0.1089 2.7626 0.7387
H -2.1167 -3.2365 1.0014
H 1.0698 0.1620 -5.1953
C 2.3096 3.0415 1.5307

Structure: COC(=O)[C@@H]1CCC[C@H](CNc2cncnn2)S1

41
C14H24O3
H 2.5445 0.1160 0.6656
C -1.5536 2.8607 0.3715
C 0.4904 -1.4757 0.0654
H 2.3481 2.5831 -0.1064
H 0.4463 -0.3349 1.8728
H 0.5471 -0.1045 -1.5948
H -2.5091 -2.0047 0.1404
H -0.8917 -2.7089 1.8825
H -2.9330 0.4927 1.8346
C 1.9570 -3.1123 -3.5102
H -1.1362 1.8533 2.1792
H -0.2062 -2.0966 -0.5041
H 3.0308 0.5911 -0.9332
O -1.3610 4.1206 1.0040
C 2.0699 -1.5267 -1.7972
H 2.4075 -3.8858 -2.8933
O 1.2811 -2.1525 -2.6921
H 1.1892 1.5764 1.9893
H 1.2005 -2.1558 0.5456
H -2.6161 2.6044 0.3544
H 1.1948 -3.5323 -4.1563
H -3.4283 -1.8890 1.6383
H -1.8716 4.7778 0.5300
C -0.2746 -0.7287 1.1575
H 2.7346 -2.6297 -4.0966
C -0.7851 1.8003 1.1423
H -1.1975 2.8923 -0.6648
H -1.0386 0.4461 -0.4915
C -1.2526 -1.6798 1.8685
H 0.7985 3.1743 1.4270
O 3.2528 -1.7371 -1.7073
C 1.5255 1.8663 -0.1097
C 2.1578 0.4768 -0.2911
H -1.3941 -1.3649 2.9045
C 1.2628 -0.5898 -0.9282
C -1.1545 0.4182 0.5961
C -2.6124 0.0135 0.9048
C 0.7160 2.1186 1.1683
C -2.5616 -1.4979 1.1069
H 0.9320 2.1099 -0.9965
H -3.3095 0.3153 0.1238

Structure: COC(=O)[C@@H]1CCC[C@@H](CO)[C@@H]2CCC[C@H]2C1

41
C14H24O3
O 3.1835 1.4375 1.3086
H -1.5880 0.5374 0.6781
H 1.1824 0.1111 1.8004
C -1.0433 -2.5323 -1.8822
H -0.0971 -4.1678 -3.7087
C 0.2694 2.0962 -0.9136
C -0.8009 -0.0897 1.1063
H -0.5360 -1.1307 2.9653
C -1.1414 -1.1888 -1.1999
C 0.4022 -4.1522 -2.7434
C -1.2017 -0.3678 2.5543
C -0.5043 -0.1099 -2.0909
C 1.1400 1.3085 0.0660
H -0.0145 -4.9368 -2.1173
H -1.0272 1.9109 -2.5879
H 0.8260 2.1963 2.9240
H 1.4717 -4.2830 -2.8618
H -2.2124 -0.9841 -1.1381
H 0.9484 2.5284 -1.6544
H -0.8908 -0.2723 -3.0997
C 2.3263 2.1800 0.4502
H -2.2224 -0.7386 2.6462
C -0.0096 1.7795 2.3641
H -1.1231 -2.1740 0.6888
H 1.9716 3.0868 0.9524
H 2.8616 2.4814 -0.4551
O -1.9759 -3.2357 -2.1803
C 0.4507 0.7654 1.3144
H 3.9359 1.9866 1.5316
C -0.6025 -1.3273 0.2321
H -0.1878 2.9465 -0.4004
H -0.5311 2.6114 1.8843
C -0.8261 1.3366 -1.6824
H -1.9294 1.5137 3.3777
O 0.2368 -2.8765 -2.1175
H 0.5723 -0.2724 -2.1546
C -0.9851 0.9821 3.2675
H 1.5579 0.4490 -0.4670
H 0.4565 -1.5961 0.1997
H -0.5805 0.8432 4.2682
H -1.7622 1.3474 -1.1249

Structure: COC(=O)[C@@H]1CCC[C@@H](CO)[C@H]2CCC[C@@H]2C1

33
C10H16N4O3
H -5.1760 0.9022 -1.9915
H -4.6523 -0.8056 -2.0006
C -1.3449 0.3383 0.0255
N 1.5789 -3.8398 1.8369
N 2.8621 -3.7944 1.9493
N 3.3192 -2.5186 1.8184
H 2.5377 2.1521 0.4798
H 0.4228 3.2562 0.5297
O -0.3412 -0.6184 0.2651
C 1.7188 1.6683 -0.0572
C -4.3366 0.2279 -2.1122
O -2.0289 -1.0133 -1.8638
H 1.7886 2.0049 -1.0952
C 1.9362 0.1541 -0.0190
C -2.2773 -0.1396 -1.0769
H 1.4611 0.1172 2.0867
H 0.2606 1.8479 1.5485
H 3.1854 0.0929 1.7392
C -0.8294 1.7434 -0.3116
O -3.4102 0.5763 -1.0734
C 0.3874 2.1663 0.5113
H 0.2174 -2.3333 1.4505
H -3.8736 0.3570 -3.0867
H 2.8179 -0.0790 -0.6228
H 1.0346 -1.6492 -0.8061
N 1.1794 -2.5737 1.6354
C 2.2197 -0.2983 1.4239
H -1.6603 2.4279 -0.1438
H 0.4849 -0.1895 -1.5995
H -1.9199 0.3883 0.9510
C 2.2552 -1.7710 1.6193
H -0.5877 1.8099 -1.3755
C 0.7702 -0.6074 -0.6345

Structure: COC(=O)[C@@H]1CCC[C@@H](Cc2nnn[nH]2)CO1

33
C10H16N4O3
O -0.2135 0.9107 1.1191
C 0.0110 -2.2817 1.1168
H 0.3207 -0.8596 -1.0230
C 2.2223 -0.6134 0.0230
H -3.1930 2.5650 -3.1914
N -1.7303 -2.7116 -0.1241
N -0.8926 -3.6886 -0.2163
O -1.8803 2.1057 -1.7321
H 0.5163 1.5465 -2.0800
H -1.6035 -0.9052 0.8284
H -0.2127 2.6970 0.0904
H 3.1142 -0.0003 -0.1357
H 1.6712 1.7315 1.4170
N 0.2064 -3.4546 0.5468
C 1.0638 0.8817 1.7410
H -3.9547 2.1375 -1.6326
H 2.6907 -0.3877 2.0863
O -2.4345 0.5550 -0.2131
C -3.1655 1.8971 -2.3393
C -1.6428 1.3441 -0.6642
H 1.6829 -2.4193 2.3047
H 0.8835 0.9931 2.8108
C 0.8482 1.2393 -1.0887
C 1.2187 -0.2438 -1.0756
N -1.1853 -1.8245 0.7241
C 0.9814 -1.6305 2.0387
H 2.5296 -1.6515 -0.1184
C 1.7803 -0.4331 1.4804
H -3.2664 0.8619 -2.6523
H 1.6891 -0.4828 -2.0301
C -0.2613 1.6175 -0.0974
H 1.7368 1.8335 -0.8676
H 0.4692 -1.3293 2.9544

Structure: COC(=O)[C@@H]1CCC[C@H](Cc2nnn[nH]2)CO1